# Conformers, computed (gas phase, atoms numbered as in the SMILES, hydrogens last, ±0.4 kJ/mol)

## COC(=O)C/C=C\S(C)(=O)=O

conformer: shape | ΔE (kJ/mol)
1: C1-O2-C3-O4 3°; O2-C3-C5-C6 171°; C3-C5-C6-C7 -63°; C6-C7-S8-C9 106° | 0.00
2: C1-O2-C3-O4 -2°; O2-C3-C5-C6 -176°; C3-C5-C6-C7 66°; C6-C7-S8-C9 -106° | 0.07
3: C1-O2-C3-O4 -1°; O2-C3-C5-C6 177°; C3-C5-C6-C7 151°; C6-C7-S8-C9 -112° | 5.60
4: C1-O2-C3-O4 0°; O2-C3-C5-C6 -96°; C3-C5-C6-C7 115°; C6-C7-S8-C9 -81° | 7.75

## C=C(C)[C@H]1C[N@]1CC(=O)O

1: C1-C2-C4-C5 -80°; C5-N6-C7-C8 99°; N6-C7-C8-O9 -165°; C7-C8-O10-H21 -3°; hydrogen bond O10-H···N6 1.96 Å | 0.00
2: C1-C2-C4-C5 -63°; C5-N6-C7-C8 -163°; N6-C7-C8-O9 168°; C7-C8-O10-H21 1°; hydrogen bond O10-H···N6 1.98 Å | 0.38
3: C1-C2-C4-C5 30°; C5-N6-C7-C8 -170°; N6-C7-C8-O9 162°; C7-C8-O10-H21 3°; hydrogen bond O10-H···N6 1.95 Å | 1.38
4: C1-C2-C4-C5 38°; C5-N6-C7-C8 101°; N6-C7-C8-O9 -165°; C7-C8-O10-H21 -3°; hydrogen bond O10-H···N6 1.96 Å | 2.47